Hydrolysis of the C(=O)-O bond with O by substituent, computed (gas phase, 298.15 K, from a machine-learned potential, ±3 kJ/mol)

| substituent | molecule | product | reaction enthalpy (kJ/mol) |
| --- | --- | --- | --- |
| bromo | COC(N)C(=O)OCBr | COC(N)C(=O)O + OCBr | 4.6 |
| methylthio | COC(N)C(=O)OCSC | COC(N)C(=O)O + CSCO | 7.6 |
| carboxy | COC(N)C(=O)OCC(=O)O | COC(N)C(=O)O + O=C(O)CO | 8.7 |
| aminomethyl | COC(N)C(=O)OCCN | COC(N)C(=O)O + NCCO | 13.7 |
| mercapto | COC(N)C(=O)OCS | COC(N)C(=O)O + OCS | 14.8 |
| carbamoyl | COC(N)C(=O)OCC(N)=O | COC(N)C(=O)O + NC(=O)CO | 14.8 |
| hydroxy | COC(N)C(=O)OCO | COC(N)C(=O)O + OCO | 15.6 |
| vinyl | C=CCOC(=O)C(N)OC | C=CCO + COC(N)C(=O)O | 17.0 |
| cyclopropyl | COC(N)C(=O)OCC1CC1 | COC(N)C(=O)O + OCC1CC1 | 20.5 |
| dimethylamino | COC(N)C(=O)OCN(C)C | CN(C)CO + COC(N)C(=O)O | 21.0 |
| ethyl | CCCOC(=O)C(N)OC | CCCO + COC(N)C(=O)O | 21.8 |
| tert-butyl | COC(N)C(=O)OCC(C)(C)C | CC(C)(C)CO + COC(N)C(=O)O | 22.9 |